Enthalpies of isomers of C8H14O4, computed (gas phase, 298.15 K, ±0.01 eV)

isomer,enthalpy above the lowest of these (eV)
COC[C@@H]1C(=O)OC[C@H]1CCO,0.000
COC[C@@H]1C(=O)OC[C@@H]1CCO,0.057